**Calculated binding of pairs of molecules (gas phase, best geometry found, against the relaxed molecules far apart, machine-learned potential, ±0.1 kcal/mol)**

pair: interaction energy (kcal/mol) | closest contact
C[P@@H]CN with O=c1cccc[nH]1: -11.5 | N···H 1.92 Å